# Computed proton affinities of O=C(O)c1nccc([N+](=O)[O-])n1 (gas phase, 298.15 K, from a machine-learned potential, ±2 kJ/mol)

ion formed,atom,proton affinity (kJ/mol)
O=C(O)c1nc([N+](=O)[O-])cc[nH+]1,N,839.5
O=C(O)c1nccc([N+](=O)[O-])[nH+]1,N,835.0
O=[N+]([O-])c1ccnc(C(O)=[OH+])n1,O,812.0
O=C([OH2+])c1nccc([N+](=O)[O-])n1,O,719.9